# Bond lengths and angles, calculated (isolated molecules, atoms numbered as in the SMILES, hydrogens last)

## NCc1cccc(NCC(N)=O)c1

{"bond": "N1-C2", "length_angstrom": 1.461}
{"bond": "C2-C3", "length_angstrom": 1.508}
{"bond": "C3:C4", "length_angstrom": 1.396}
{"bond": "C4:C5", "length_angstrom": 1.387}
{"bond": "C5:C6", "length_angstrom": 1.392}
{"bond": "C6:C7", "length_angstrom": 1.396}
{"bond": "C7-N8", "length_angstrom": 1.402}
{"bond": "N8-C9", "length_angstrom": 1.447}
{"bond": "C9-C10", "length_angstrom": 1.525}
{"bond": "C10-N11", "length_angstrom": 1.351}
{"bond": "C10=O12", "length_angstrom": 1.216}
{"bond": "C7:C13", "length_angstrom": 1.398}
{"bond": "C13:C3", "length_angstrom": 1.388}
{"bond": "N1-H14", "length_angstrom": 1.012}
{"bond": "N1-H15", "length_angstrom": 1.011}
{"bond": "C2-H16", "length_angstrom": 1.095}
{"bond": "C2-H17", "length_angstrom": 1.092}
{"bond": "C4-H18", "length_angstrom": 1.082}
{"bond": "C5-H19", "length_angstrom": 1.081}
{"bond": "C6-H20", "length_angstrom": 1.081}
{"bond": "N8-H21", "length_angstrom": 1.006}
{"bond": "C9-H22", "length_angstrom": 1.092}
{"bond": "C9-H23", "length_angstrom": 1.089}
{"bond": "N11-H24", "length_angstrom": 1.003}
{"bond": "N11-H25", "length_angstrom": 1.004}
{"bond": "C13-H26", "length_angstrom": 1.083}

{"angle": "N1-C2-C3", "value_degrees": 111.5}
{"angle": "C2-C3-C4", "value_degrees": 120.1}
{"angle": "C2-C3-C13", "value_degrees": 120.5}
{"angle": "C4-C3-C13", "value_degrees": 119.4}
{"angle": "C3-C4-C5", "value_degrees": 119.8}
{"angle": "C4-C5-C6", "value_degrees": 121.0}
{"angle": "C5-C6-C7", "value_degrees": 119.4}
{"angle": "C6-C7-N8", "value_degrees": 121.7}
{"angle": "C6-C7-C13", "value_degrees": 119.4}
{"angle": "N8-C7-C13", "value_degrees": 118.9}
{"angle": "C7-N8-C9", "value_degrees": 119.1}
{"angle": "N8-C9-C10", "value_degrees": 114.1}
{"angle": "C9-C10-N11", "value_degrees": 114.8}
{"angle": "C9-C10-O12", "value_degrees": 120.9}

## NCc1cccc(NCC2CC2)c1

{"bond": "N1-C2", "length_angstrom": 1.467}
{"bond": "C2-C3", "length_angstrom": 1.508}
{"bond": "C3:C4", "length_angstrom": 1.391}
{"bond": "C4:C5", "length_angstrom": 1.394}
{"bond": "C5:C6", "length_angstrom": 1.384}
{"bond": "C6:C7", "length_angstrom": 1.402}
{"bond": "C7-N8", "length_angstrom": 1.390}
{"bond": "N8-C9", "length_angstrom": 1.449}
{"bond": "C9-C10", "length_angstrom": 1.500}
{"bond": "C10-C11", "length_angstrom": 1.505}
{"bond": "C11-C12", "length_angstrom": 1.505}
{"bond": "C7:C13", "length_angstrom": 1.397}
{"bond": "C13:C3", "length_angstrom": 1.396}
{"bond": "C12-C10", "length_angstrom": 1.498}
{"bond": "N1-H14", "length_angstrom": 1.013}
{"bond": "N1-H15", "length_angstrom": 1.013}
{"bond": "C2-H16", "length_angstrom": 1.090}
{"bond": "C2-H17", "length_angstrom": 1.090}
{"bond": "C4-H18", "length_angstrom": 1.082}
{"bond": "C5-H19", "length_angstrom": 1.081}
{"bond": "C6-H20", "length_angstrom": 1.083}
{"bond": "N8-H21", "length_angstrom": 1.008}
{"bond": "C9-H22", "length_angstrom": 1.092}
{"bond": "C9-H23", "length_angstrom": 1.100}
{"bond": "C10-H24", "length_angstrom": 1.081}
{"bond": "C11-H25", "length_angstrom": 1.079}
{"bond": "C11-H26", "length_angstrom": 1.081}
{"bond": "C12-H27", "length_angstrom": 1.079}
{"bond": "C12-H28", "length_angstrom": 1.080}
{"bond": "C13-H29", "length_angstrom": 1.082}

{"angle": "N1-C2-C3", "value_degrees": 114.6}
{"angle": "C2-C3-C4", "value_degrees": 120.6}
{"angle": "C2-C3-C13", "value_degrees": 119.6}
{"angle": "C4-C3-C13", "value_degrees": 119.7}
{"angle": "C3-C4-C5", "value_degrees": 119.6}
{"angle": "C4-C5-C6", "value_degrees": 120.7}
{"angle": "C5-C6-C7", "value_degrees": 120.4}
{"angle": "C6-C7-N8", "value_degrees": 119.4}
{"angle": "C6-C7-C13", "value_degrees": 118.6}
{"angle": "N8-C7-C13", "value_degrees": 122.0}
{"angle": "C7-N8-C9", "value_degrees": 120.2}
{"angle": "N8-C9-C10", "value_degrees": 109.9}
{"angle": "C9-C10-C11", "value_degrees": 118.4}
{"angle": "C9-C10-C12", "value_degrees": 119.0}

## NCc1cccc(NC[N+](=O)[O-])c1

{"bond": "N1-C2", "length_angstrom": 1.459}
{"bond": "C2-C3", "length_angstrom": 1.510}
{"bond": "C3:C4", "length_angstrom": 1.391}
{"bond": "C4:C5", "length_angstrom": 1.391}
{"bond": "C5:C6", "length_angstrom": 1.386}
{"bond": "C6:C7", "length_angstrom": 1.395}
{"bond": "C7-N8", "length_angstrom": 1.407}
{"bond": "N8-C9", "length_angstrom": 1.399}
{"bond": "C9-N10", "length_angstrom": 1.541}
{"bond": "N10=O11", "length_angstrom": 1.217}
{"bond": "N10-O12", "length_angstrom": 1.219}
{"bond": "C7:C13", "length_angstrom": 1.393}
{"bond": "C13:C3", "length_angstrom": 1.394}
{"bond": "N1-H14", "length_angstrom": 1.012}
{"bond": "N1-H15", "length_angstrom": 1.010}
{"bond": "C2-H16", "length_angstrom": 1.095}
{"bond": "C2-H17", "length_angstrom": 1.092}
{"bond": "C4-H18", "length_angstrom": 1.082}
{"bond": "C5-H19", "length_angstrom": 1.081}
{"bond": "C6-H20", "length_angstrom": 1.082}
{"bond": "N8-H21", "length_angstrom": 1.006}
{"bond": "C9-H22", "length_angstrom": 1.086}
{"bond": "C9-H23", "length_angstrom": 1.084}
{"bond": "C13-H24", "length_angstrom": 1.081}

{"angle": "N1-C2-C3", "value_degrees": 111.8}
{"angle": "C2-C3-C4", "value_degrees": 120.0}
{"angle": "C2-C3-C13", "value_degrees": 120.3}
{"angle": "C4-C3-C13", "value_degrees": 119.7}
{"angle": "C3-C4-C5", "value_degrees": 119.9}
{"angle": "C4-C5-C6", "value_degrees": 120.5}
{"angle": "C5-C6-C7", "value_degrees": 119.9}
{"angle": "C6-C7-N8", "value_degrees": 118.5}
{"angle": "C6-C7-C13", "value_degrees": 119.6}
{"angle": "N8-C7-C13", "value_degrees": 121.9}
{"angle": "C7-N8-C9", "value_degrees": 120.3}
{"angle": "N8-C9-N10", "value_degrees": 114.0}
{"angle": "C9-N10-O11", "value_degrees": 117.7}
{"angle": "C9-N10-O12", "value_degrees": 116.1}

## Nc1cccc(NCC(=O)O)c1

{"bond": "N1-C2", "length_angstrom": 1.397}
{"bond": "C2:C3", "length_angstrom": 1.399}
{"bond": "C3:C4", "length_angstrom": 1.384}
{"bond": "C4:C5", "length_angstrom": 1.392}
{"bond": "C5:C6", "length_angstrom": 1.397}
{"bond": "C6-N7", "length_angstrom": 1.388}
{"bond": "N7-C8", "length_angstrom": 1.434}
{"bond": "C8-C9", "length_angstrom": 1.504}
{"bond": "C9=O10", "length_angstrom": 1.202}
{"bond": "C9-O11", "length_angstrom": 1.343}
{"bond": "C6:C12", "length_angstrom": 1.399}
{"bond": "C12:C2", "length_angstrom": 1.389}
{"bond": "N1-H13", "length_angstrom": 1.006}
{"bond": "N1-H14", "length_angstrom": 1.006}
{"bond": "C3-H15", "length_angstrom": 1.081}
{"bond": "C4-H16", "length_angstrom": 1.081}
{"bond": "C5-H17", "length_angstrom": 1.080}
{"bond": "N7-H18", "length_angstrom": 1.008}
{"bond": "C8-H19", "length_angstrom": 1.098}
{"bond": "C8-H20", "length_angstrom": 1.092}
{"bond": "O11-H21", "length_angstrom": 0.965}
{"bond": "C12-H22", "length_angstrom": 1.084}

{"angle": "N1-C2-C3", "value_degrees": 120.2}
{"angle": "N1-C2-C12", "value_degrees": 120.2}
{"angle": "C3-C2-C12", "value_degrees": 119.5}
{"angle": "C2-C3-C4", "value_degrees": 119.3}
{"angle": "C3-C4-C5", "value_degrees": 121.6}
{"angle": "C4-C5-C6", "value_degrees": 119.2}
{"angle": "C5-C6-N7", "value_degrees": 121.7}
{"angle": "C5-C6-C12", "value_degrees": 119.4}
{"angle": "N7-C6-C12", "value_degrees": 118.8}
{"angle": "C6-N7-C8", "value_degrees": 120.0}
{"angle": "N7-C8-C9", "value_degrees": 109.4}
{"angle": "C8-C9-O10", "value_degrees": 125.2}
{"angle": "C8-C9-O11", "value_degrees": 111.4}
{"angle": "O10-C9-O11", "value_degrees": 123.4}

## Nc1cccc(NCO)c1

{"bond": "N1-C2", "length_angstrom": 1.395}
{"bond": "C2:C3", "length_angstrom": 1.398}
{"bond": "C3:C4", "length_angstrom": 1.385}
{"bond": "C4:C5", "length_angstrom": 1.392}
{"bond": "C5:C6", "length_angstrom": 1.398}
{"bond": "C6-N7", "length_angstrom": 1.399}
{"bond": "N7-C8", "length_angstrom": 1.433}
{"bond": "C8-O9", "length_angstrom": 1.417}
{"bond": "C6:C10", "length_angstrom": 1.397}
{"bond": "C10:C2", "length_angstrom": 1.391}
{"bond": "N1-H11", "length_angstrom": 1.006}
{"bond": "N1-H12", "length_angstrom": 1.006}
{"bond": "C3-H13", "length_angstrom": 1.081}
{"bond": "C4-H14", "length_angstrom": 1.081}
{"bond": "C5-H15", "length_angstrom": 1.080}
{"bond": "N7-H16", "length_angstrom": 1.007}
{"bond": "C8-H17", "length_angstrom": 1.086}
{"bond": "C8-H18", "length_angstrom": 1.090}
{"bond": "O9-H19", "length_angstrom": 0.961}
{"bond": "C10-H20", "length_angstrom": 1.084}

{"angle": "N1-C2-C3", "value_degrees": 120.2}
{"angle": "N1-C2-C10", "value_degrees": 120.2}
{"angle": "C3-C2-C10", "value_degrees": 119.5}
{"angle": "C2-C3-C4", "value_degrees": 119.3}
{"angle": "C3-C4-C5", "value_degrees": 121.6}
{"angle": "C4-C5-C6", "value_degrees": 119.3}
{"angle": "C5-C6-N7", "value_degrees": 122.1}
{"angle": "C5-C6-C10", "value_degrees": 119.2}
{"angle": "N7-C6-C10", "value_degrees": 118.7}
{"angle": "C6-N7-C8", "value_degrees": 119.5}
{"angle": "N7-C8-O9", "value_degrees": 114.9}
{"angle": "C6-C10-C2", "value_degrees": 121.2}

## O=C(O)CNc1cccc(Cc2ccccc2)c1

{"bond": "O1=C2", "length_angstrom": 1.201}
{"bond": "C2-O3", "length_angstrom": 1.344}
{"bond": "C2-C4", "length_angstrom": 1.525}
{"bond": "C4-N5", "length_angstrom": 1.440}
{"bond": "N5-C6", "length_angstrom": 1.400}
{"bond": "C6:C7", "length_angstrom": 1.400}
{"bond": "C7:C8", "length_angstrom": 1.384}
{"bond": "C8:C9", "length_angstrom": 1.396}
{"bond": "C9:C10", "length_angstrom": 1.388}
{"bond": "C10-C11", "length_angstrom": 1.512}
{"bond": "C11-C12", "length_angstrom": 1.511}
{"bond": "C12:C13", "length_angstrom": 1.393}
{"bond": "C13:C14", "length_angstrom": 1.393}
{"bond": "C14:C15", "length_angstrom": 1.390}
{"bond": "C15:C16", "length_angstrom": 1.394}
{"bond": "C16:C17", "length_angstrom": 1.389}
{"bond": "C10:C18", "length_angstrom": 1.396}
{"bond": "C18:C6", "length_angstrom": 1.392}
{"bond": "C17:C12", "length_angstrom": 1.397}
{"bond": "O3-H19", "length_angstrom": 0.968}
{"bond": "C4-H20", "length_angstrom": 1.088}
{"bond": "C4-H21", "length_angstrom": 1.089}
{"bond": "N5-H22", "length_angstrom": 1.007}
{"bond": "C7-H23", "length_angstrom": 1.082}
{"bond": "C8-H24", "length_angstrom": 1.081}
{"bond": "C9-H25", "length_angstrom": 1.082}
{"bond": "C11-H26", "length_angstrom": 1.092}
{"bond": "C11-H27", "length_angstrom": 1.092}
{"bond": "C13-H28", "length_angstrom": 1.083}
{"bond": "C14-H29", "length_angstrom": 1.081}
{"bond": "C15-H30", "length_angstrom": 1.081}
{"bond": "C16-H31", "length_angstrom": 1.081}
{"bond": "C17-H32", "length_angstrom": 1.082}
{"bond": "C18-H33", "length_angstrom": 1.081}

{"angle": "O1-C2-O3", "value_degrees": 123.9}
{"angle": "O1-C2-C4", "value_degrees": 124.6}
{"angle": "O3-C2-C4", "value_degrees": 111.5}
{"angle": "C2-C4-N5", "value_degrees": 113.4}
{"angle": "C4-N5-C6", "value_degrees": 117.7}
{"angle": "N5-C6-C7", "value_degrees": 119.5}
{"angle": "N5-C6-C18", "value_degrees": 121.6}
{"angle": "C7-C6-C18", "value_degrees": 118.8}
{"angle": "C6-C7-C8", "value_degrees": 120.0}
{"angle": "C7-C8-C9", "value_degrees": 120.8}
{"angle": "C8-C9-C10", "value_degrees": 119.6}
{"angle": "C9-C10-C11", "value_degrees": 121.8}
{"angle": "C9-C10-C18", "value_degrees": 119.5}
{"angle": "C11-C10-C18", "value_degrees": 118.6}